Bonds broken and formed (computed, gas phase, 298.15 K, bond dissociation enthalpies in kJ/mol, from a machine-learned potential, ±1.9 kJ/mol)

O=[N+]([O-])CC=NC[N+](=O)[O-] + Cl -> O=[N+]([O-])CN=CC(Cl)[N+](=O)[O-] + [H][H]; broken C-H in O=[N+]([O-])CC=NC[N+](=O)[O-] 377, Cl-H in Cl 431; formed C-Cl in O=[N+]([O-])CN=CC(Cl)[N+](=O)[O-] 281, H-H in [H][H] 435; ΔH 808 - 716 = 92 kJ/mol

C#CCC(O)OC + [H][H] -> C#CCCO + CO; broken C-O in C#CCC(O)OC 380, H-H in [H][H] 435; formed C-H in C#CCCO 401, O-H in CO 438; ΔH 815 - 839 = -24 kJ/mol

CC(O)CC#N + Br -> CC(O)CBr + C#N; broken C-C in CC(O)CC#N 512, Br-H in Br 365; formed C-Br in CC(O)CBr 306, C-H in C#N 528; ΔH 877 - 834 = 43 kJ/mol

O=C(NC(Cl)Cl)c1ccccc1 + OO -> O=C(NC(Cl)Cl)c1cccc(O)c1 + O; broken C-H in O=C(NC(Cl)Cl)c1ccccc1 473, O-O in OO 210; formed C-O in O=C(NC(Cl)Cl)c1cccc(O)c1 470, H-O in O 496; ΔH 683 - 966 = -283 kJ/mol

NCC(=O)CCO + N -> NCC(=O)CN + CO; broken C-C in NCC(=O)CCO 348, N-H in N 449; formed C-N in NCC(=O)CN 336, C-H in CO 402; ΔH 797 - 738 = 59 kJ/mol

C=CC=NCF + O -> C=CC=NO + CF; broken N-C in C=CC=NCF 345, O-H in O 496; formed N-O in C=CC=NO 265, C-H in CF 423; ΔH 841 - 688 = 153 kJ/mol

C=COC(=O)CC1CCC1 + Br -> C=CBr + O=C(O)CC1CCC1; broken C-O in C=COC(=O)CC1CCC1 421, Br-H in Br 365; formed C-Br in C=CBr 334, O-H in O=C(O)CC1CCC1 458; ΔH 786 - 792 = -6 kJ/mol